**Vibrations, calculated (isolated molecules, harmonic)**

Nc1ccccc1S(=O)(=O)c1ccc2nnncc2c1, C13H10N4O2S

Frequencies (harmonic, cm-1): 19, 35, 49, 98, 146, 156, 161, 219, 223, 256, 295, 299, 323, 358, 384, 431, 438, 453, 476, 494, 504, 531, 536, 555, 571, 593, 632, 652, 665, 673, 716, 748, 770, 802, 804, 849, 855, 859, 870, 907, 921, 966, 977, 994, 997, 1000, 1048, 1076, 1093, 1124, 1154, 1171, 1178, 1184, 1189, 1252, 1280, 1284, 1298, 1346, 1352, 1366, 1373, 1421, 1433, 1492, 1500, 1521, 1581, 1619, 1626, 1645, 1659, 1669, 3168, 3177, 3196, 3201, 3206, 3206, 3218, 3220, 3548, 3670
Zero-point energy: 137.2 kcal/mol
Entropy at 298.15 K (vibrations below 60 cm^-1 counted as 60): 524.8 J/(mol K)
Rotational constants (GHz): 0.629, 0.195, 0.191

Nc1ccccc1SCc1ncccn1, C11H11N3S

Frequencies (harmonic, cm-1): 32, 59, 68, 98, 108, 181, 231, 277, 308, 366, 376, 386, 403, 460, 477, 493, 544, 564, 610, 635, 640, 688, 710, 740, 763, 812, 828, 849, 860, 863, 911, 960, 989, 1001, 1006, 1009, 1046, 1072, 1094, 1103, 1115, 1163, 1165, 1174, 1216, 1248, 1276, 1316, 1324, 1334, 1340, 1445, 1469, 1472, 1484, 1519, 1612, 1616, 1620, 1633, 1657, 3083, 3153, 3169, 3172, 3177, 3186, 3192, 3211, 3218, 3536, 3661
Zero-point energy: 128.1 kcal/mol
Entropy at 298.15 K (vibrations below 60 cm^-1 counted as 60): 472.8 J/(mol K)
Rotational constants (GHz): 0.921, 0.466, 0.386

Nc1ccccc1Sc1ccc([C@H](O)c2cccnc2)nc1, C17H15N3OS

Frequencies (harmonic, cm-1): 10, 23, 30, 37, 46, 62, 100, 152, 177, 197, 227, 253, 270, 288, 331, 348, 384, 391, 400, 405, 409, 459, 473, 498, 518, 538, 551, 566, 575, 600, 622, 651, 667, 694, 701, 728, 742, 765, 768, 813, 833, 852, 867, 871, 886, 937, 948, 963, 977, 990, 993, 1007, 1038, 1043, 1045, 1058, 1073, 1104, 1110, 1127, 1137, 1159, 1164, 1176, 1211, 1242, 1246, 1251, 1263, 1281, 1297, 1318, 1338, 1342, 1348, 1377, 1399, 1443, 1467, 1485, 1510, 1517, 1520, 1600, 1618, 1624, 1629, 1634, 1642, 1661, 2977, 3148, 3166, 3173, 3174, 3191, 3192, 3195, 3198, 3204, 3209, 3215, 3547, 3661, 3669
Zero-point energy: 181.6 kcal/mol
Entropy at 298.15 K (vibrations below 60 cm^-1 counted as 60): 588.1 J/(mol K)
Rotational constants (GHz): 0.495, 0.125, 0.112

Nc1cccnc1NC(=O)Nc1cccc2cccnc12, C15H13N5O

Frequencies (harmonic, cm-1): 25, 27, 60, 73, 91, 158, 161, 174, 187, 205, 267, 277, 287, 305, 371, 429, 430, 450, 466, 472, 511, 537, 557, 575, 580, 585, 624, 650, 652, 685, 749, 758, 767, 774, 806, 806, 816, 821, 837, 848, 856, 894, 923, 924, 933, 963, 974, 991, 998, 1010, 1049, 1084, 1090, 1100, 1125, 1150, 1155, 1198, 1214, 1230, 1256, 1272, 1290, 1296, 1331, 1359, 1379, 1411, 1420, 1454, 1460, 1501, 1504, 1526, 1535, 1594, 1625, 1638, 1640, 1645, 1664, 1676, 1759, 3161, 3177, 3180, 3181, 3190, 3199, 3208, 3218, 3255, 3359, 3520, 3612, 3623
Zero-point energy: 167.0 kcal/mol
Entropy at 298.15 K (vibrations below 60 cm^-1 counted as 60): 543.4 J/(mol K)
Rotational constants (GHz): 0.614, 0.189, 0.145

Nc1cccnc1SC[C@H]1NC[C@H]1S(=O)(=O)[C@H]1CCCCCN1, C15H24N4O2S2

Frequencies (harmonic, cm-1): 17, 22, 25, 44, 48, 73, 83, 109, 122, 140, 168, 177, 192, 209, 225, 234, 245, 269, 281, 316, 326, 336, 350, 365, 416, 420, 432, 445, 456, 474, 499, 505, 519, 553, 573, 589, 636, 651, 653, 693, 747, 769, 769, 783, 792, 804, 821, 852, 857, 882, 902, 915, 923, 924, 939, 969, 975, 997, 1023, 1036, 1042, 1045, 1070, 1080, 1084, 1087, 1124, 1132, 1140, 1141, 1155, 1167, 1180, 1190, 1198, 1203, 1217, 1232, 1254, 1258, 1265, 1280, 1287, 1294, 1299, 1306, 1314, 1337, 1340, 1345, 1360, 1375, 1381, 1383, 1392, 1395, 1404, 1440, 1452, 1470, 1481, 1488, 1488, 1492, 1502, 1506, 1519, 1522, 1614, 1626, 1664, 2948, 2977, 3014, 3030, 3038, 3038, 3053, 3066, 3072, 3073, 3074, 3086, 3087, 3097, 3109, 3110, 3146, 3176, 3187, 3214, 3474, 3538, 3575, 3654
Zero-point energy: 247.9 kcal/mol
Entropy at 298.15 K (vibrations below 60 cm^-1 counted as 60): 655.7 J/(mol K)
Rotational constants (GHz): 0.629, 0.092, 0.089

Nc1cccnc1SC[C@H]1NC[C@H]1S(=O)(=O)[C@@H]1CCCCCN1, C15H24N4O2S2

Frequencies (harmonic, cm-1): 17, 21, 23, 29, 54, 81, 93, 110, 128, 142, 176, 178, 213, 219, 223, 232, 254, 270, 278, 301, 311, 332, 341, 349, 398, 419, 438, 445, 456, 476, 494, 526, 550, 553, 573, 615, 624, 639, 656, 693, 738, 747, 766, 775, 792, 805, 819, 849, 857, 857, 886, 912, 919, 924, 936, 977, 993, 1000, 1008, 1030, 1045, 1049, 1056, 1070, 1076, 1087, 1111, 1128, 1138, 1140, 1155, 1159, 1174, 1187, 1200, 1231, 1239, 1241, 1254, 1254, 1258, 1282, 1288, 1298, 1299, 1300, 1333, 1337, 1344, 1355, 1359, 1378, 1380, 1392, 1400, 1406, 1413, 1436, 1447, 1470, 1478, 1488, 1489, 1491, 1497, 1509, 1517, 1524, 1615, 1626, 1664, 3018, 3029, 3036, 3037, 3039, 3042, 3044, 3049, 3068, 3070, 3078, 3084, 3093, 3110, 3111, 3129, 3151, 3176, 3189, 3215, 3472, 3537, 3596, 3652
Zero-point energy: 248.2 kcal/mol
Entropy at 298.15 K (vibrations below 60 cm^-1 counted as 60): 653.0 J/(mol K)
Rotational constants (GHz): 0.565, 0.098, 0.092